Conformers of C1C[C@@H]2CC[C@H]3CCS[C@]23CCN1, calculated (isolated molecules, atoms numbered as in the SMILES, hydrogens last, ±0.1 kcal/mol)

| conformer | shape | relative energy (kcal/mol) |
| --- | --- | --- |
| 1 | differs in other angles | 0.00 |
| 2 | differs in other angles | 1.07 |